Bond lengths and angles, computed (isolated molecules, atoms numbered as in the SMILES, hydrogens last):

**C#C/C=C/O[C@H](C=C)[S@](C)=O**

| bond | length (Å) |
| --- | --- |
| C1#C2 | 1.208 |
| C2-C3 | 1.421 |
| C3=C4 | 1.337 |
| C4-O5 | 1.366 |
| O5-C6 | 1.398 |
| C6-C7 | 1.489 |
| C7=C8 | 1.331 |
| C6-S9 | 1.858 |
| S9-C10 | 1.792 |
| S9=O11 | 1.483 |

| angle | value (degrees) |
| --- | --- |
| C1-C2-C3 | 178.5 |
| C2-C3-C4 | 121.7 |
| C3-C4-O5 | 119.6 |
| C4-O5-C6 | 116.4 |
| O5-C6-C7 | 110.9 |
| O5-C6-S9 | 112.3 |
| C7-C6-S9 | 109.5 |
| C6-C7-C8 | 124.2 |
| C6-S9-C10 | 96.5 |
| C6-S9-O11 | 105.9 |
| C10-S9-O11 | 106.8 |

**C#C/C=C/O[C@H](C=C)[S@@](C)=O**

| bond | length (Å) |
| --- | --- |
| C1#C2 | 1.207 |
| C2-C3 | 1.423 |
| C3=C4 | 1.340 |
| C4-O5 | 1.357 |
| O5-C6 | 1.409 |
| C6-C7 | 1.489 |
| C7=C8 | 1.331 |
| C6-S9 | 1.853 |
| S9-C10 | 1.792 |
| S9=O11 | 1.481 |

| angle | value (degrees) |
| --- | --- |
| C1-C2-C3 | 178.6 |
| C2-C3-C4 | 120.7 |
| C3-C4-O5 | 126.9 |
| C4-O5-C6 | 117.7 |
| O5-C6-C7 | 115.2 |
| O5-C6-S9 | 105.2 |
| C7-C6-S9 | 111.3 |
| C6-C7-C8 | 124.0 |
| C6-S9-C10 | 96.9 |
| C6-S9-O11 | 105.3 |
| C10-S9-O11 | 107.3 |

**C#C/C=C\O[C@H](C=C)SC**

| bond | length (Å) |
| --- | --- |
| C1#C2 | 1.208 |
| C2-C3 | 1.421 |
| C3=C4 | 1.339 |
| C4-O5 | 1.351 |
| O5-C6 | 1.414 |
| C6-C7 | 1.493 |
| C7=C8 | 1.331 |
| C6-S9 | 1.820 |
| S9-C10 | 1.801 |

| angle | value (degrees) |
| --- | --- |
| C1-C2-C3 | 179.1 |
| C2-C3-C4 | 123.4 |
| C3-C4-O5 | 121.4 |
| C4-O5-C6 | 115.5 |
| O5-C6-C7 | 108.7 |
| O5-C6-S9 | 112.4 |
| C7-C6-S9 | 111.5 |
| C6-C7-C8 | 124.6 |
| C6-S9-C10 | 99.0 |

**C#C/C=C\O[C@H](C=C)[N+](=O)[O-]**

| bond | length (Å) |
| --- | --- |
| C1#C2 | 1.208 |
| C2-C3 | 1.422 |
| C3=C4 | 1.340 |
| C4-O5 | 1.359 |
| O5-C6 | 1.379 |
| C6-C7 | 1.496 |
| C7=C8 | 1.329 |
| C6-N9 | 1.536 |
| N9=O10 | 1.211 |
| N9-O11 | 1.220 |

| angle | value (degrees) |
| --- | --- |
| C1-C2-C3 | 177.2 |
| C2-C3-C4 | 129.1 |
| C3-C4-O5 | 131.2 |
| C4-O5-C6 | 120.4 |
| O5-C6-C7 | 110.5 |
| O5-C6-N9 | 110.4 |
| C7-C6-N9 | 107.2 |
| C6-C7-C8 | 123.4 |
| C6-N9-O10 | 118.6 |
| C6-N9-O11 | 114.6 |
| O10-N9-O11 | 126.8 |

**C#C/C=C\O[C@H](C=C)c1ccc(OC)cc1**

| bond | length (Å) |
| --- | --- |
| C1#C2 | 1.208 |
| C2-C3 | 1.421 |
| C3=C4 | 1.341 |
| C4-O5 | 1.347 |
| O5-C6 | 1.428 |
| C6-C7 | 1.499 |
| C7=C8 | 1.331 |
| C6-C9 | 1.511 |
| C9:C10 | 1.394 |
| C10:C11 | 1.386 |
| C11:C12 | 1.394 |
| C12-O13 | 1.358 |
| O13-C14 | 1.415 |
| C12:C15 | 1.395 |
| C15:C16 | 1.391 |
| C16:C9 | 1.390 |

| angle | value (degrees) |
| --- | --- |
| C1-C2-C3 | 179.3 |
| C2-C3-C4 | 123.3 |
| C3-C4-O5 | 121.7 |
| C4-O5-C6 | 115.1 |
| O5-C6-C7 | 107.6 |
| O5-C6-C9 | 111.5 |
| C7-C6-C9 | 111.6 |
| C6-C7-C8 | 124.8 |
| C6-C9-C10 | 121.1 |
| C6-C9-C16 | 120.1 |
| C10-C9-C16 | 118.8 |
| C9-C10-C11 | 120.9 |
| C10-C11-C12 | 119.9 |
| C11-C12-O13 | 115.8 |